**Proton affinities of CC(=O)CC(=O)CC(O)C(F)(F)F (calculated, gas phase, 298.15 K, ±2 kJ/mol)**

| ion formed | atom | proton affinity (kJ/mol) |
| --- | --- | --- |
| CC(=[OH+])CC(=O)CC(O)C(F)(F)F | O | 865.0 |
| CC(=O)CC(=[OH+])CC(O)C(F)(F)F | O | 852.7 |